Conformers (computed, gas phase, atoms numbered as in the SMILES, hydrogens last, from a machine-learned potential, ±0.1 kcal/mol)

CC(=O)C[C@@H](O)/C=C\C(=O)S

conformer,shape,energy above the lowest (kcal/mol)
1,C1-C2-C4-C5 167°; C2-C4-C5-O6 63°; C4-C5-O6-H18 -62°; C4-C5-C7-C8 80°; C7-C8-C9-O10 -10°; hydrogen bond O6-H···O3 2.05 Å,0.00
2,C1-C2-C4-C5 95°; C2-C4-C5-O6 -60°; C4-C5-O6-H18 -167°; C4-C5-C7-C8 169°; C7-C8-C9-O10 16°; hydrogen bond O6-H···O10 1.97 Å,2.01
3,C1-C2-C4-C5 -172°; C2-C4-C5-O6 -61°; C4-C5-O6-H18 58°; C4-C5-C7-C8 83°; C7-C8-C9-O10 -15°; hydrogen bond O6-H···O3 2.08 Å,2.12
4,C1-C2-C4-C5 -179°; C2-C4-C5-O6 175°; C4-C5-O6-H18 -168°; C4-C5-C7-C8 174°; C7-C8-C9-O10 15°; hydrogen bond O6-H···O10 1.95 Å,2.30
5,C1-C2-C4-C5 -104°; C2-C4-C5-O6 63°; C4-C5-O6-H18 -166°; C4-C5-C7-C8 170°; C7-C8-C9-O10 17°; hydrogen bond O6-H···O10 1.99 Å,2.61

CC(=O)C[C@@H](O)/C=C/C(=O)c1ccccc1

conformer,shape,energy above the lowest (kcal/mol)
1,C1-C2-C4-C5 171°; C2-C4-C5-O6 62°; C4-C5-O6-H23 -62°; C4-C5-C7-C8 -122°; C7-C8-C9-O10 6°; hydrogen bond O6-H···O3 2.06 Å,0.00
2,C1-C2-C4-C5 -128°; C2-C4-C5-O6 -63°; C4-C5-O6-H23 41°; C4-C5-C7-C8 -121°; C7-C8-C9-O10 -13°; hydrogen bond O6-H···O3 1.94 Å,1.10
3,C1-C2-C4-C5 -158°; C2-C4-C5-O6 -60°; C4-C5-O6-H23 52°; C4-C5-C7-C8 -123°; C7-C8-C9-O10 12°; hydrogen bond O6-H···O3 1.97 Å,1.18
4,C1-C2-C4-C5 177°; C2-C4-C5-O6 60°; C4-C5-O6-H23 -65°; C4-C5-C7-C8 8°; C7-C8-C9-O10 -17°; hydrogen bond O6-H···O3 2.09 Å,2.61
5,C1-C2-C4-C5 178°; C2-C4-C5-O6 61°; C4-C5-O6-H23 -64°; C4-C5-C7-C8 108°; C7-C8-C9-O10 -152°; hydrogen bond O6-H···O3 2.09 Å,2.67